# Conformers, calculated (gas phase, atoms numbered as in the SMILES, hydrogens last, ±0.1 kcal/mol)

## C#CCc1ccc(-c2ccc(OC)cc2)[nH]1

conformer: shape | relative energy (kcal/mol)
1: C2-C3-C4-C5 -156°; C6-C7-C8-C9 -154°; C10-C11-O12-C13 0° | 0.00
2: C2-C3-C4-C5 158°; C6-C7-C8-C9 -153°; C10-C11-O12-C13 0° | 0.11
3: C2-C3-C4-C5 157°; C6-C7-C8-C9 -152°; C10-C11-O12-C13 179° | 0.13

## CCCC=C=CC1CC1

1: C1-C2-C3-C4 -178°; C2-C3-C4-C5 0°; C5-C6-C7-C8 -145° | 0.00
2: C1-C2-C3-C4 65°; C2-C3-C4-C5 -115°; C5-C6-C7-C8 145° | 0.12
3: C1-C2-C3-C4 -178°; C2-C3-C4-C5 -119°; C5-C6-C7-C8 -145° | 0.21
4: C1-C2-C3-C4 65°; C2-C3-C4-C5 -115°; C5-C6-C7-C8 79° | 0.41
5: C1-C2-C3-C4 65°; C2-C3-C4-C5 -118°; C5-C6-C7-C8 -10° | 0.42

## CCO[C@H]1CCC[C@]1(CCO)O[C@H]1CCN[C@H]1N

1: C1-C2-O3-C4 178°; C2-O3-C4-C5 81°; C7-C8-C9-C10 -58°; C8-C9-C10-O11 -178°; C9-C10-O11-H35 59° | 0.00
2: C1-C2-O3-C4 176°; C2-O3-C4-C5 71°; C7-C8-C9-C10 -62°; C8-C9-C10-O11 83°; C9-C10-O11-H35 -180° | 0.52
3: C1-C2-O3-C4 175°; C2-O3-C4-C5 70°; C7-C8-C9-C10 -73°; C8-C9-C10-O11 174°; C9-C10-O11-H35 175° | 1.15
4: C1-C2-O3-C4 179°; C2-O3-C4-C5 88°; C7-C8-C9-C10 -175°; C8-C9-C10-O11 80°; C9-C10-O11-H35 -44°; hydrogen bond O11-H···O12 1.97 Å | 1.18
5: C1-C2-O3-C4 -179°; C2-O3-C4-C5 76°; C7-C8-C9-C10 50°; C8-C9-C10-O11 62°; C9-C10-O11-H35 14°; hydrogen bond O11-H···O3 1.86 Å | 1.20

## CCO[C@H]1CCC[C@]1(CCO)O[C@H]1CCN[C@@H]1N

1: C1-C2-O3-C4 76°; C2-O3-C4-C5 69°; C7-C8-C9-C10 -62°; C8-C9-C10-O11 -145°; C9-C10-O11-H35 68°; hydrogen bond O11-H···N18 2.05 Å | 0.00
2: C1-C2-O3-C4 174°; C2-O3-C4-C5 156°; C7-C8-C9-C10 49°; C8-C9-C10-O11 63°; C9-C10-O11-H35 12°; hydrogen bond O11-H···O3 1.85 Å | 1.36
3: C1-C2-O3-C4 80°; C2-O3-C4-C5 80°; C7-C8-C9-C10 172°; C8-C9-C10-O11 65°; C9-C10-O11-H35 -47°; hydrogen bond O11-H···O12 1.99 Å | 1.42
4: C1-C2-O3-C4 79°; C2-O3-C4-C5 73°; C7-C8-C9-C10 -151°; C8-C9-C10-O11 -67°; C9-C10-O11-H35 5°; hydrogen bond O11-H···O3 1.81 Å; hydrogen bond N18-H···O11 2.23 Å | 3.67
5: C1-C2-O3-C4 81°; C2-O3-C4-C5 84°; C7-C8-C9-C10 -62°; C8-C9-C10-O11 177°; C9-C10-O11-H35 -60° | 4.12

## CCO[C@H]1CCC[C@@]1(CCO)O[C@@H]1CCN[C@H]1N

1: C1-C2-O3-C4 -70°; C2-O3-C4-C5 100°; C7-C8-C9-C10 62°; C8-C9-C10-O11 149°; C9-C10-O11-H35 -63°; hydrogen bond O11-H···N18 2.07 Å | 0.00
2: C1-C2-O3-C4 -75°; C2-O3-C4-C5 152°; C7-C8-C9-C10 179°; C8-C9-C10-O11 -67°; C9-C10-O11-H35 40°; hydrogen bond O11-H···O12 1.89 Å | 2.12
3: C1-C2-O3-C4 -177°; C2-O3-C4-C5 84°; C7-C8-C9-C10 64°; C8-C9-C10-O11 -178°; C9-C10-O11-H35 -167° | 2.19
4: C1-C2-O3-C4 -71°; C2-O3-C4-C5 105°; C7-C8-C9-C10 61°; C8-C9-C10-O11 173°; C9-C10-O11-H35 63° | 3.29
5: C1-C2-O3-C4 175°; C2-O3-C4-C5 80°; C7-C8-C9-C10 69°; C8-C9-C10-O11 173°; C9-C10-O11-H35 64° | 3.40

## COC(=O)c1cccc(C(=O)CC#N)c1

1: C1-O2-C3-O4 1°; O2-C3-C5-C6 -179°; C8-C9-C10-O11 6°; C9-C10-C12-C13 62° | 0.00
2: C1-O2-C3-O4 0°; O2-C3-C5-C6 -5°; C8-C9-C10-O11 -10°; C9-C10-C12-C13 -62° | 0.15
3: C1-O2-C3-O4 0°; O2-C3-C5-C6 -177°; C8-C9-C10-O11 -174°; C9-C10-C12-C13 62° | 0.34
4: C1-O2-C3-O4 0°; O2-C3-C5-C6 -179°; C8-C9-C10-O11 2°; C9-C10-C12-C13 178° | 0.56
5: C1-O2-C3-O4 -1°; O2-C3-C5-C6 -1°; C8-C9-C10-O11 173°; C9-C10-C12-C13 -61° | 0.77